**Calculated bonds broken and formed (gas phase, 298.15 K, bond dissociation enthalpies in kcal/mol, machine-learned potential, ±0.7 kcal/mol)**

CC(C)COC(=O)c1cccc(C(N)=O)c1 + hydrogen peroxide (OO) -> 2-propanol (CC(C)O) + NC(=O)c1cccc(C(=O)OCO)c1: ΔH -57.2 kcal/mol
  broken: C-C in CC(C)COC(=O)c1cccc(C(N)=O)c1 88.9, O-O in hydrogen peroxide (OO) 50.1
  formed: C-O in 2-propanol (CC(C)O) 95.4, C-O in NC(=O)c1cccc(C(=O)OCO)c1 100.8